Calculated reaction enthalpies from bond strengths (gas phase, 298.15 K, bond dissociation enthalpies in kJ/mol, ±2 kJ/mol)

COCC(=O)CC(=O)[Si](C)(C)C + hydrogen bromide (Br) → C[Si](C)(C)C(=O)CC(=O)Br + dimethyl ether (COC)
Broken: C-C in COCC(=O)CC(=O)[Si](C)(C)C 334.8, Br-H in hydrogen bromide (Br) 364.7
Formed: C-Br in C[Si](C)(C)C(=O)CC(=O)Br 285.9, C-H in dimethyl ether (COC) 402.0
ΔH = 699.5 - 687.9 = 11.6 kJ/mol

C#CCNc1cccc(C=O)c1 + hydrogen bromide (Br) → O=CBr + C#CCNc1ccccc1
Broken: C-C in C#CCNc1cccc(C=O)c1 416.5, Br-H in hydrogen bromide (Br) 364.7
Formed: C-Br in O=CBr 283.1, C-H in C#CCNc1ccccc1 470.1
ΔH = 781.2 - 753.2 = 28.0 kJ/mol

CC(=O)Nc1ccncc1CN + chlorine (ClCl) → NCc1cnccc1NC(=O)CCl + hydrogen chloride (Cl)
Broken: C-H in CC(=O)Nc1ccncc1CN 409.4, Cl-Cl in chlorine (ClCl) 242.0
Formed: C-Cl in NCc1cnccc1NC(=O)CCl 330.0, H-Cl in hydrogen chloride (Cl) 431.1
ΔH = 651.4 - 761.1 = -109.7 kJ/mol

CN(C)COC(=N)CP(C)C + methane (C) → CCOC(=N)CP(C)C + dimethylamine (CNC)
Broken: C-N in CN(C)COC(=N)CP(C)C 349.5, C-H in methane (C) 438.0
Formed: C-C in CCOC(=N)CP(C)C 376.6, N-H in dimethylamine (CNC) 392.6
ΔH = 787.5 - 769.2 = 18.3 kJ/mol